Conformers (computed, gas phase, atoms numbered as in the SMILES, hydrogens last, from a machine-learned potential, ±0.4 kJ/mol)

**C[C@@H](O[C@@H](O)/C=C/c1c(C(C)(C)C)nnc(N)c1F)c1nnco1**

conformer  shape                                                                                                                        ΔE (kJ/mol)
1          C1-C2-O3-C4 177°; C2-O3-C4-O5 45°; O3-C4-O5-H30 -88°; O3-C4-C6-C7 -132°; C6-C7-C8-C9 -140°; hydrogen bond O5-H···N21 2.18 Å  0.0
2          C1-C2-O3-C4 177°; C2-O3-C4-O5 47°; O3-C4-O5-H30 -87°; O3-C4-C6-C7 6°; C6-C7-C8-C9 145°; hydrogen bond O5-H···N21 2.24 Å      2.0
3          C1-C2-O3-C4 -160°; C2-O3-C4-O5 83°; O3-C4-O5-H30 62°; O3-C4-C6-C7 116°; C6-C7-C8-C9 103°                                     8.3
4          C1-C2-O3-C4 -165°; C2-O3-C4-O5 -58°; O3-C4-O5-H30 82°; O3-C4-C6-C7 16°; C6-C7-C8-C9 124°                                     14.1

**C[C@@H](O[C@@H](O)/C=C\c1c(C(C)(C)C)nnc(N)c1F)c1nnco1**

conformer  shape                                                                                                                       ΔE (kJ/mol)
1          C1-C2-O3-C4 -156°; C2-O3-C4-O5 75°; O3-C4-O5-H30 65°; O3-C4-C6-C7 133°; C6-C7-C8-C9 124°; hydrogen bond N17-H···N22 2.15 Å  0.0
2          C1-C2-O3-C4 -169°; C2-O3-C4-O5 74°; O3-C4-O5-H30 -100°; O3-C4-C6-C7 84°; C6-C7-C8-C9 -115°                                  3.1
3          C1-C2-O3-C4 -158°; C2-O3-C4-O5 73°; O3-C4-O5-H30 61°; O3-C4-C6-C7 48°; C6-C7-C8-C9 99°                                      3.2
4          C1-C2-O3-C4 -86°; C2-O3-C4-O5 74°; O3-C4-O5-H30 64°; O3-C4-C6-C7 23°; C6-C7-C8-C9 102°                                      8.4
5          C1-C2-O3-C4 176°; C2-O3-C4-O5 49°; O3-C4-O5-H30 -87°; O3-C4-C6-C7 14°; C6-C7-C8-C9 96°; hydrogen bond O5-H···N21 2.27 Å     15.4

**C[C@@H](O[C@H](O)/C=C/c1c(C(C)(C)C)nnc(N)c1F)c1nnco1**

conformer  shape                                                                                                                      ΔE (kJ/mol)
1          C1-C2-O3-C4 -178°; C2-O3-C4-O5 -82°; O3-C4-O5-H30 -70°; O3-C4-C6-C7 -2°; C6-C7-C8-C9 142°                                  0.0
2          C1-C2-O3-C4 -161°; C2-O3-C4-O5 -80°; O3-C4-O5-H30 79°; O3-C4-C6-C7 -8°; C6-C7-C8-C9 145°; hydrogen bond O5-H···N21 2.25 Å  0.7
3          C1-C2-O3-C4 -86°; C2-O3-C4-O5 -65°; O3-C4-O5-H30 -68°; O3-C4-C6-C7 -2°; C6-C7-C8-C9 141°                                   3.8
4          C1-C2-O3-C4 -170°; C2-O3-C4-O5 -68°; O3-C4-O5-H30 -53°; O3-C4-C6-C7 133°; C6-C7-C8-C9 137°                                 5.3
5          C1-C2-O3-C4 -164°; C2-O3-C4-O5 -64°; O3-C4-O5-H30 -60°; O3-C4-C6-C7 -125°; C6-C7-C8-C9 -141°                               8.1

**C[C@@H](O[C@H](O)/C=C\c1c(C(C)(C)C)nnc(N)c1F)c1nnco1**

conformer  shape                                                                                        ΔE (kJ/mol)
1          C1-C2-O3-C4 -59°; C2-O3-C4-O5 -63°; O3-C4-O5-H30 -61°; O3-C4-C6-C7 -28°; C6-C7-C8-C9 120°    0.0
2          C1-C2-O3-C4 -168°; C2-O3-C4-O5 -156°; O3-C4-O5-H30 -69°; O3-C4-C6-C7 16°; C6-C7-C8-C9 -128°  7.7
3          C1-C2-O3-C4 -172°; C2-O3-C4-O5 -75°; O3-C4-O5-H30 -61°; O3-C4-C6-C7 -130°; C6-C7-C8-C9 97°   9.8
4          C1-C2-O3-C4 -55°; C2-O3-C4-O5 -64°; O3-C4-O5-H30 89°; O3-C4-C6-C7 -32°; C6-C7-C8-C9 118°     13.3
5          C1-C2-O3-C4 -59°; C2-O3-C4-O5 -59°; O3-C4-O5-H30 93°; O3-C4-C6-C7 1°; C6-C7-C8-C9 106°       14.0

**C[C@@]1(O)CCC[C@](OCc2cccnc2)(C(F)(F)F)N1**

conformer  shape                                                                                                                                                                        ΔE (kJ/mol)
1          C1-C2-O3-H24 -173°; C6-C7-O8-C9 82°; C7-O8-C9-C10 92°; O8-C9-C10-C11 36°; C6-C7-C16-F17 -176°; C1 on C2 equatorial; O3 on C2 axial; O8 on C7 equatorial; C16 on C7 axial     0.0
2          C1-C2-O3-H24 -175°; C6-C7-O8-C9 90°; C7-O8-C9-C10 -72°; O8-C9-C10-C11 115°; C6-C7-C16-F17 -56°; C1 on C2 equatorial; O3 on C2 axial; O8 on C7 equatorial; C16 on C7 axial    5.5
3          C1-C2-O3-H24 -172°; C6-C7-O8-C9 63°; C7-O8-C9-C10 159°; O8-C9-C10-C11 -141°; C6-C7-C16-F17 -176°; C1 on C2 equatorial; O3 on C2 axial; O8 on C7 equatorial; C16 on C7 axial  7.1
4          C1-C2-O3-H24 50°; C6-C7-O8-C9 81°; C7-O8-C9-C10 91°; O8-C9-C10-C11 39°; C6-C7-C16-F17 -174°; C1 on C2 equatorial; O3 on C2 axial; O8 on C7 equatorial; C16 on C7 axial       8.4
5          C1-C2-O3-H24 -78°; C6-C7-O8-C9 -52°; C7-O8-C9-C10 154°; O8-C9-C10-C11 5°; C6-C7-C16-F17 -57°                                                                                 9.8

**C#CC/C(=C/CC)C1CC1**

conformer  shape                                                  ΔE (kJ/mol)
1          C2-C3-C4-C5 -120°; C4-C5-C6-C7 116°; C3-C4-C8-C9 132°  0.0
2          C2-C3-C4-C5 -121°; C4-C5-C6-C7 -128°; C3-C4-C8-C9 61°  0.9
3          C2-C3-C4-C5 119°; C4-C5-C6-C7 123°; C3-C4-C8-C9 -62°   0.9
4          C2-C3-C4-C5 104°; C4-C5-C6-C7 116°; C3-C4-C8-C9 134°   3.6
5          C2-C3-C4-C5 100°; C4-C5-C6-C7 -118°; C3-C4-C8-C9 44°   5.3